**Proton affinities, computed (isolated molecules, 298.15 K, from a machine-learned potential, ±2 kJ/mol)**

O=P(O)(O)COC(F)(F)F

ion formed	atom	proton affinity (kJ/mol)
OP(O)(=[OH+])COC(F)(F)F	O	824.0
O=P(O)([OH2+])COC(F)(F)F	O	692.3

O=P(O)(O)COc1ccccc1

ion formed	atom	proton affinity (kJ/mol)
OP(O)(=[OH+])COc1ccccc1	O	861.9
O=P(O)(O)C[OH+]c1ccccc1	O	820.5

O=P(O)(O)CS

ion formed	atom	proton affinity (kJ/mol)
OP(O)(=[OH+])CS	O	852.4
O=P(O)(O)C[SH2+]	S	784.3
O=P(O)([OH2+])CS	O	719.3

O=P(O)(O)C[SiH3]

ion formed	atom	proton affinity (kJ/mol)
OP(O)(=[OH+])C[SiH3]	O	866.1
O=P(O)([OH2+])C[SiH3]	O	728.7

O=P(O)(O)Cc1ccc(Cl)cc1

ion formed	atom	proton affinity (kJ/mol)
OP(O)(=[OH+])Cc1ccc(Cl)cc1	O	866.1
O=P(O)([OH2+])Cc1ccc(Cl)cc1	O	736.2

O=P(O)(O)Cc1ccc(F)cc1

ion formed	atom	proton affinity (kJ/mol)
OP(O)(=[OH+])Cc1ccc(F)cc1	O	867.0
O=P(O)([OH2+])Cc1ccc(F)cc1	O	736.8